**Reaction energies, computed (gas phase, 298.15 K, machine-learned potential, ±0.03 eV)**

reaction: type; reaction enthalpy (eV); ΔG (eV)
- CC1CCCC(C(=O)O)C1 + chlorine (ClCl) = CC1CCC(Cl)C(C(=O)O)C1 + hydrogen chloride (Cl): chlorination of a saturated carbon; -1.344; -1.309
- CC1CCCC(C(C)(C)C)C1 + chlorine (ClCl) = CC1CCCC(Cl)(C(C)(C)C)C1 + hydrogen chloride (Cl): chlorination of a saturated carbon; -1.393; -1.343
- CC1CCCC(C(F)(F)F)C1 + methane (C) = CC1CCCC(C)C1 + fluoroform (FC(F)F): exchange of groups with methane; 0.434; 0.358
- CC1CCCC(C(N)=O)C1 + chlorine (ClCl) = CC1CCCC(C(N)=O)C1Cl + hydrogen chloride (Cl): chlorination of a saturated carbon; -1.398; -1.338
- CC1CCCC(C=O)C1 + hydrogen ([H][H]) = CC1CCCC(CO)C1: hydrogenation of the C=O bond; -0.722; -0.341
- CC1CCCC(CN)C1 + chlorine (ClCl) = CC1CCCC(C(N)Cl)C1 + hydrogen chloride (Cl): chlorination of a saturated carbon; -1.573; -1.534
- CC1CCCC(CO)C1 + chlorine (ClCl) = CC1CCCC(Cl)(CO)C1 + hydrogen chloride (Cl): chlorination of a saturated carbon; -1.536; -1.480
- CC1CCCC(S(C)(=O)=O)C1 + chlorine (ClCl) = CC1CCCC(Cl)(S(C)(=O)=O)C1 + hydrogen chloride (Cl): chlorination of a saturated carbon; -1.260; -1.216